Enthalpies of isomers (computed, isolated molecules, 298.15 K, ±0.011 eV)

C6H9F2N5O2S

isomer,ΔH relative to the lowest isomer listed (eV)
CN(C/C=N/O)[C@@H](Sc1nnno1)C(F)F,0.000
CN(C/C=N\O)[C@@H](Sc1nnno1)C(F)F,0.080

C9H12N2OS

isomer,ΔH relative to the lowest isomer listed (eV)
C[S@@](=O)[C@H]1CN1c1ccc(N)cc1,0.000
C[S@@](=O)[C@@H]1CN1c1ccc(N)cc1,0.001